Calculated enthalpies of isomers (gas phase, 298.15 K)

**C11H13N3O2 (±3 kJ/mol)**

| isomer | relative enthalpy (kJ/mol) |
| --- | --- |
| C#C[C@@H]1CCc2[nH]c([C@H](N)C(=O)OC)nc21 | 292.4 |
| c1ccc(CCOCNc2nnco2)cc1 | 231.8 |
| COC(=O)[C@@H](c1ccc(C#N)nn1)C(C)C | 225.3 |
| C=Cc1ccc(C(=O)N[C@@H]2CNCO2)cn1 | 177.9 |
| c1ncc2oc(C[C@@H]3CCCCO3)nc2n1 | 152.4 |
| CC(C)(C)c1cnc2c(c1)ncn2C(=O)O | 0.0 |

**C13H12FNO2 (±3 kJ/mol)**

| isomer | relative enthalpy (kJ/mol) |
| --- | --- |
| O=[N+]([O-])c1ccc(/C=C/C=C/C=C/CF)cc1 | 363.3 |
| N=C(Cc1ccco1)OCc1ccc(F)cc1 | 74.9 |
| C=C/C=C(\C(=O)NC(C)=O)c1ccc(F)cc1 | 0.0 |

**C8H9F3O (±0.9 kJ/mol)**

| isomer | relative enthalpy (kJ/mol) |
| --- | --- |
| FC(F)(F)/C=C/[C@@H]1C[C@@H]1[C@H]1CO1 | 5.8 |
| FC(F)(F)/C=C/[C@@H]1C[C@H]1[C@@H]1CO1 | 3.8 |
| FC(F)(F)/C=C/[C@@H]1C[C@H]1[C@H]1CO1 | 3.3 |
| FC(F)(F)/C=C/[C@@H]1C[C@@H]1[C@@H]1CO1 | 0.0 |

**C10H18OSi (±0.9 kJ/mol)**

| isomer | relative enthalpy (kJ/mol) |
| --- | --- |
| C[Si](C)(C)/C=C\[C@@H]1C[C@@H]1[C@H]1CO1 | 13.6 |
| C[Si](C)(C)/C=C/[C@@H]1C[C@@H]1[C@H]1CO1 | 6.7 |
| C[Si](C)(C)/C=C/[C@@H]1C[C@H]1[C@H]1CO1 | 2.9 |
| C[Si](C)(C)/C=C/[C@@H]1C[C@@H]1[C@@H]1CO1 | 0.0 |

**C8H14O2 (±1.9 kJ/mol)**

| isomer | relative enthalpy (kJ/mol) |
| --- | --- |
| CC#CC(CC)(OC)OC | 228.1 |
| C=CC[C@@H](O)/C=C/CCO | 130.5 |
| CC(C)CC(=C=O)CCO | 88.8 |
| C=CC[C@@H](CC)OC(C)=O | 7.1 |
| CC(=O)[C@@H]1CC[C@H](CO)C1 | 0.0 |

**C12H21N3OS2 (±1.2 kJ/mol)**

| isomer | relative enthalpy (kJ/mol) |
| --- | --- |
| O=C(N[C@@H]1C[C@@H]2CSCN[C@H]2C1)[C@@H]1CNCSC1 | 10.1 |
| O=C(N[C@@H]1C[C@@H]2CSCN[C@H]2C1)[C@H]1CNCSC1 | 9.5 |
| O=C(N[C@@H]1C[C@@H]2CSCN[C@@H]2C1)[C@H]1CNCSC1 | 6.8 |
| O=C(N[C@@H]1C[C@H]2CSCN[C@@H]2C1)[C@@H]1CNCSC1 | 0.0 |